Computed conformers (isolated molecules, atoms numbered as in the SMILES, hydrogens last, ±0.004 eV):

**C/C(=C/C=O)C(C)(C)C**

conformer,shape,ΔE (eV)
1,C2-C3-C4-O5 -180°; C1-C2-C6-C7 -1°,0.000
2,C2-C3-C4-O5 -1°; C1-C2-C6-C7 1°,0.046

**C/C(=C\C=O)C(C)(C)C**

conformer,shape,ΔE (eV)
1,C2-C3-C4-O5 -179°; C1-C2-C6-C7 -170°,0.000
2,C2-C3-C4-O5 -13°; C1-C2-C6-C7 -68°,0.037

**C/C(=C/C=O)CCO**

conformer,shape,ΔE (eV)
1,C2-C3-C4-O5 -23°; C1-C2-C6-C7 -85°; C2-C6-C7-O8 -58°; C6-C7-O8-H18 -36°; hydrogen bond O8-H···O5 1.97 Å,0.000
2,C2-C3-C4-O5 -179°; C1-C2-C6-C7 -84°; C2-C6-C7-O8 -66°; C6-C7-O8-H18 64°,0.052
3,C2-C3-C4-O5 11°; C1-C2-C6-C7 96°; C2-C6-C7-O8 -62°; C6-C7-O8-H18 176°,0.066
4,C2-C3-C4-O5 -179°; C1-C2-C6-C7 -86°; C2-C6-C7-O8 -70°; C6-C7-O8-H18 175°,0.093
5,C2-C3-C4-O5 -179°; C1-C2-C6-C7 -92°; C2-C6-C7-O8 172°; C6-C7-O8-H18 178°,0.100

**C/C(=C\C=O)CCO**

conformer,shape,ΔE (eV)
1,C2-C3-C4-O5 179°; C1-C2-C6-C7 -82°; C2-C6-C7-O8 -66°; C6-C7-O8-H18 55°,0.000
2,C2-C3-C4-O5 179°; C1-C2-C6-C7 -91°; C2-C6-C7-O8 64°; C6-C7-O8-H18 -177°,0.025
3,C2-C3-C4-O5 12°; C1-C2-C6-C7 -71°; C2-C6-C7-O8 -65°; C6-C7-O8-H18 53°,0.040
4,C2-C3-C4-O5 180°; C1-C2-C6-C7 179°; C2-C6-C7-O8 -180°; C6-C7-O8-H18 179°,0.045
5,C2-C3-C4-O5 179°; C1-C2-C6-C7 -69°; C2-C6-C7-O8 180°; C6-C7-O8-H18 178°,0.055

**C/C(=C\C=O)CF**

conformer,shape,ΔE (eV)
1,C2-C3-C4-O5 180°; C1-C2-C6-F7 -179°,0.000
2,C2-C3-C4-O5 -12°; C1-C2-C6-F7 -56°,0.063

**C/C(=C\C=O)c1cccs1**

conformer,shape,ΔE (eV)
1,C2-C3-C4-O5 180°; C1-C2-C6-C7 -2°,0.000
2,C2-C3-C4-O5 179°; C1-C2-C6-C7 162°,0.037
3,C2-C3-C4-O5 -7°; C1-C2-C6-C7 -162°,0.098